# Electron affinities of radicals (computed, isolated molecules, 298.15 K, from a machine-learned potential, ±1.8 kJ/mol)

| radical | anion | electron affinity (kJ/mol) |
| --- | --- | --- |
| [O]Cc1nccs1 | [O-]Cc1nccs1 | 239.9 |
| [O]c1csc(O)n1 | [O-]c1csc(O)n1 | 203.0 |
| [O]c1nc(O)cs1 | [O-]c1nc(O)cs1 | 242.2 |
| [O]c1csc(S)n1 | [O-]c1csc(S)n1 | 221.1 |
| Oc1csc([S])n1 | Oc1csc([S-])n1 | 262.0 |
| [S]c1csc(Br)n1 | [S-]c1csc(Br)n1 | 254.8 |